Bonds broken and formed (calculated, gas phase, 298.15 K, bond dissociation enthalpies in kJ/mol, ±2 kJ/mol)

C#CCCP(=O)(OC)OC + hydrogen chloride (Cl) -> chloroacetylene (C#CCl) + CCP(=O)(OC)OC: ΔH 69.2 kJ/mol
  broken: C-C in C#CCCP(=O)(OC)OC 519.2, Cl-H in hydrogen chloride (Cl) 431.1
  formed: C-Cl in chloroacetylene (C#CCl) 458.6, C-H in CCP(=O)(OC)OC 422.5